Computed isomers (gas phase, 298.15 K, machine-learned potential, ±0.02 eV)

C6H14BNO2:

isomer,relative enthalpy (eV)
N[C@H]1CC[C@H](B(O)O)CC1,0.000
NC[C@@H]1CC[C@@H](B(O)O)C1,0.308
CCCN(C)/C=C/B(O)O,0.763
CC/C=C/N(C)CB(O)O,1.037
CN(C)[C@@H]1CC[C@@H]1B(O)O,1.199

C17H19N3O2:

isomer,relative enthalpy (eV)
CO[C@@H]1CCN(/C=C\c2cccc3ccncc23)CN1C=O,0.000
CO[C@@H]1CCN(/C=C/c2cccc3ccncc23)CN1C=O,0.037

C10H7NO3:

isomer,relative enthalpy (eV)
C=Cc1ccc2cc([N+](=O)[O-])oc2c1,0.000
O=CC#CCc1ccc([N+](=O)[O-])cc1,1.102

C11H14O2:

isomer,relative enthalpy (eV)
CCCOc1cccc(C(C)=O)c1,0.000
Cc1ccc([C@@H](C=O)CCO)cc1,0.105
CC/C=C/[C@@H](O)Oc1ccccc1,0.612
COC/C(O)=C/c1ccc(C)cc1,0.640
C#CC[C@@H](O)/C=C/C(=O)C1CCC1,3.026